**Acidities of CS(=O)(=O)c1nccc(C#N)n1 (calculated, isolated molecules, 298.15 K, machine-learned potential, ±2 kJ/mol)**

ion formed,atom,deprotonation enthalpy (kJ/mol)
[CH2-]S(=O)(=O)c1nccc(C#N)n1,C,1490.8